Geometry (computed, isolated molecules, Å, at the energy minimum)

52
C16H28F2NO3PS
H -2.82 0.08 -3.79
F -0.33 -0.19 -4.92
H -0.82 3.22 2.78
C 0.48 -0.72 -3.96
H -1.94 1.87 2.67
H -1.82 -3.69 -2.02
H -1.62 1.31 -3.37
H -3.08 1.11 -2.37
H -2.09 -2.28 -4.02
C 2.07 2.62 3.30
H -2.04 2.46 -0.28
C -0.88 2.14 2.66
H 0.45 -0.14 -0.58
F 1.11 0.33 -3.36
C -0.10 1.46 3.79
C 1.31 1.30 3.22
P -1.54 -0.64 -1.84
H 0.78 -0.19 1.76
C -1.15 -3.86 -2.86
O -2.31 1.64 0.13
C -0.33 -1.53 -2.97
C -2.33 0.59 -2.96
H 0.71 -5.56 -3.60
H -1.50 -4.74 -3.41
H 1.24 -1.33 -4.46
H -0.55 -2.86 -4.66
H 1.66 3.33 2.58
H -1.49 0.03 0.99
H -0.10 1.31 -1.41
S 0.86 -2.42 -1.88
C -1.09 -2.63 -3.74
O 0.59 3.44 5.03
H 0.34 1.60 5.90
H 1.89 1.01 1.12
H 1.87 0.54 3.77
N 1.09 -4.65 -3.38
C -0.20 1.70 1.35
C -1.13 0.90 0.44
H 0.30 -4.68 -1.42
H 0.13 2.57 0.78
C 1.95 3.22 4.68
H -1.13 2.47 5.41
H 2.41 2.56 5.43
H 3.12 2.47 3.04
O 2.37 -4.97 -2.81
C 0.26 -4.07 -2.33
H 2.44 4.20 4.74
C -0.44 0.44 -0.84
H 2.95 -4.32 -3.21
H -0.52 0.46 3.97
C 1.03 0.87 1.78
C -0.11 2.22 5.11

Structure: C[P@](C[C@H](O)[C@H]1C[C@@H]2COCC[C@@H]2C1)[C@]1(C(F)F)CC[C@@H](NO)S1